## Conformers, computed (isolated molecules, atoms numbered as in the SMILES, hydrogens last, ±0.4 kJ/mol)

### NN[C@@]1(N)CCS[C@@H]2CCCC[C@@H]21

conformer: shape | ΔE (kJ/mol)
- 1: H14-N1-N2-C3 -91°; N1-N2-C3-N4 -50°; N2-C3-N4-H17 -76°; N2 on C3 axial; N4 on C3 equatorial; C9 on C8 equatorial; C12 on C13 axial; S7 on C8 axial; C3 on C13 equatorial; hydrogen bond N1-H···N4 2.27 Å | 0.00
- 2: H14-N1-N2-C3 -25°; N1-N2-C3-N4 50°; N2-C3-N4-H17 67°; N2 on C3 axial; N4 on C3 equatorial; C9 on C8 equatorial; C12 on C13 axial; S7 on C8 axial; C3 on C13 equatorial | 2.26
- 3: H14-N1-N2-C3 -88°; N1-N2-C3-N4 53°; N2-C3-N4-H17 -78°; N2 on C3 axial; N4 on C3 equatorial; C9 on C8 equatorial; C12 on C13 axial; S7 on C8 axial; C3 on C13 equatorial | 2.77
- 4: H14-N1-N2-C3 71°; N1-N2-C3-N4 -59°; N2-C3-N4-H17 -84°; N2 on C3 axial; N4 on C3 equatorial; C9 on C8 equatorial; C12 on C13 axial; S7 on C8 axial; C3 on C13 equatorial | 6.97

### NN[C@@]1(N)CCS[C@H]2CCCC[C@@H]21

- 1: H14-N1-N2-C3 -93°; N1-N2-C3-N4 -62°; N2-C3-N4-H17 59°; N2 on C3 equatorial; N4 on C3 axial; C9 on C8 equatorial; C12 on C13 equatorial; S7 on C8 equatorial; C3 on C13 equatorial | 0.00
- 2: H14-N1-N2-C3 86°; N1-N2-C3-N4 171°; N2-C3-N4-H17 176°; N2 on C3 equatorial; N4 on C3 axial; C9 on C8 equatorial; C12 on C13 equatorial; S7 on C8 equatorial; C3 on C13 equatorial | 8.07
- 3: H14-N1-N2-C3 -96°; N1-N2-C3-N4 32°; N2-C3-N4-H17 67°; N2 on C3 equatorial; N4 on C3 axial; C9 on C8 equatorial; C12 on C13 equatorial; S7 on C8 equatorial; C3 on C13 equatorial | 11.82
- 4: H14-N1-N2-C3 141°; N1-N2-C3-N4 -62°; N2-C3-N4-H17 -62°; N2 on C3 equatorial; N4 on C3 axial; C9 on C8 equatorial; C12 on C13 equatorial; S7 on C8 equatorial; C3 on C13 equatorial; hydrogen bond N1-H···N4 2.24 Å | 15.85

### NN[C@@]1(N)CCS[C@H]2CCCC[C@H]21

- 1: H14-N1-N2-C3 91°; N1-N2-C3-N4 64°; N2-C3-N4-H17 59°; N2 on C3 equatorial; N4 on C3 axial; C9 on C8 equatorial; C12 on C13 axial; S7 on C8 axial; C3 on C13 equatorial | 0.00
- 2: H14-N1-N2-C3 -92°; N1-N2-C3-N4 -47°; N2-C3-N4-H17 -77°; N2 on C3 equatorial; N4 on C3 axial; C9 on C8 equatorial; C12 on C13 axial; S7 on C8 axial; C3 on C13 equatorial; hydrogen bond N1-H···N4 2.24 Å | 7.10
- 3: H14-N1-N2-C3 -151°; N1-N2-C3-N4 -51°; N2-C3-N4-H17 -174°; N2 on C3 equatorial; N4 on C3 axial; C9 on C8 equatorial; C12 on C13 axial; S7 on C8 axial; C3 on C13 equatorial | 8.79
- 4: H14-N1-N2-C3 27°; N1-N2-C3-N4 -50°; N2-C3-N4-H17 166°; N2 on C3 axial; N4 on C3 equatorial; C9 on C8 axial; C12 on C13 equatorial; S7 on C8 equatorial; C3 on C13 axial; hydrogen bond N1-H···N4 2.27 Å | 20.62

### NN[C@@]1(N)NCCO1

- 1: H9-N1-N2-C3 -80°; N1-N2-C3-N4 176°; N2-C3-N4-H12 51° | 0.00
- 2: H9-N1-N2-C3 30°; N1-N2-C3-N4 -53°; N2-C3-N4-H12 -178° | 4.10
- 3: H9-N1-N2-C3 92°; N1-N2-C3-N4 168°; N2-C3-N4-H12 57° | 4.13
- 4: H9-N1-N2-C3 32°; N1-N2-C3-N4 71°; N2-C3-N4-H12 -103° | 5.18
- 5: H9-N1-N2-C3 -161°; N1-N2-C3-N4 63°; N2-C3-N4-H12 -89° | 7.02